Acidities (computed, gas phase, 298.15 K, machine-learned potential, ±0.5 kcal/mol):

C#CC1CCCN1C#N:

| ion formed | atom | deprotonation enthalpy (kcal/mol) |
| --- | --- | --- |
| [C-]#CC1CCCN1C#N | C | 366.9 |

C#CC1CCCNC1:

| ion formed | atom | deprotonation enthalpy (kcal/mol) |
| --- | --- | --- |
| [C-]#CC1CCCNC1 | C | 379.0 |
| C#CC1CCC[N-]C1 | N | 385.2 |

C#CC1CCCOCC1:

| ion formed | atom | deprotonation enthalpy (kcal/mol) |
| --- | --- | --- |
| [C-]#CC1CCCOCC1 | C | 377.4 |

C#CC1CCCSC1:

| ion formed | atom | deprotonation enthalpy (kcal/mol) |
| --- | --- | --- |
| [C-]#CC1CCCSC1 | C | 375.6 |

C#CC1CCOC1CO:

| ion formed | atom | deprotonation enthalpy (kcal/mol) |
| --- | --- | --- |
| [C-]#CC1CCOC1CO | C | 368.8 |
| C#CC1CCOC1C[O-] | O | 369.3 |

C#CC1CCSC1N:

| ion formed | atom | deprotonation enthalpy (kcal/mol) |
| --- | --- | --- |
| [C-]#CC1CCSC1N | C | 371.3 |

C#CC1CCSCS1:

| ion formed | atom | deprotonation enthalpy (kcal/mol) |
| --- | --- | --- |
| [C-]#CC1CCSCS1 | C | 368.1 |

C#CC1NCC(N)(O)S1:

| ion formed | atom | deprotonation enthalpy (kcal/mol) |
| --- | --- | --- |
| [C-]#CC1NCC(N)(O)S1 | C | 367.4 |